Isomers of C11H12BrNO (calculated, isolated molecules, 298.15 K, ±3 kJ/mol)

isomer	enthalpy above the lowest of these (kJ/mol)
C=C[C@@H](O/C=C\Br)c1ccc(N)cc1	0
C=C[C@@H](N/C=C\Br)Oc1ccccc1	2
C=C[C@@H](Br)N/C=C\Oc1ccccc1	2
C=C[C@@H](Br)OC/C=C/c1ccncc1	9